Calculated bond dissociation enthalpies of O=C(O)N1CCN(Cc2ccccc2)CC1 (isolated molecules, 298.15 K, machine-learned potential, ±0.03 eV)

bond	radicals formed	bond dissociation enthalpy (eV)
C-O	O=[C]N1CCN(Cc2ccccc2)CC1 + [OH] (hydroxyl radical)	4.675
C-N	O=[C]O + c1ccc(CN2CC[N]CC2)cc1	4.239
C-N	O=C(O)N1CC[N]CC1 + [CH2]c1ccccc1 (benzyl radical)	3.047
C-C	[CH2]N1CCN(C(=O)O)CC1 + [c]1ccccc1 (phenyl radical)	4.166
O-H	[O]C(=O)N1CCN(Cc2ccccc2)CC1 + [H] (hydrogen atom)	4.685
C-H	O=C(O)N1[CH]CN(Cc2ccccc2)CC1 + [H] (hydrogen atom)	4.101
C-H	O=C(O)N1C[CH]N(Cc2ccccc2)CC1 + [H] (hydrogen atom)	4.050
C-H	O=C(O)N1CCN([CH]c2ccccc2)CC1 + [H] (hydrogen atom)	3.693
C-H	O=C(O)N1CCN(Cc2[c]cccc2)CC1 + [H] (hydrogen atom)	4.888
C-H	O=C(O)N1CCN(Cc2c[c]ccc2)CC1 + [H] (hydrogen atom)	4.877
C-H	O=C(O)N1CCN(Cc2cc[c]cc2)CC1 + [H] (hydrogen atom)	4.894